# Proton affinities (computed, isolated molecules, 298.15 K, from a machine-learned potential, ±0.5 kcal/mol)

## C[Si](C)(C)OC=CCN

ion formed,atom,proton affinity (kcal/mol)
C[Si](C)(C)OC=CC[NH3+],N,231.6

## C[Si](C)(C)OC=CCO

ion formed,atom,proton affinity (kcal/mol)
C[Si](C)(C)[OH+]C=CCO,O,209.9